# Bond dissociation enthalpies (computed, isolated molecules, 298.15 K, ±0.019 eV)

## CC1([N+](=O)[O-])OCCO1

bond: radicals formed; bond dissociation enthalpy (eV)
- C-H: [CH2]C1([N+](=O)[O-])OCCO1 + hydrogen atom ([H]); 4.553
- C-H: CC1([N+](=O)[O-])O[CH]CO1 + hydrogen atom ([H]); 4.223
- C-C: methyl radical ([CH3]) + O=[N+]([O-])[C]1OCCO1; 4.059
- C-N: C[C]1OCCO1 + O=[N+][O-]; 2.604

## CC1([SiH3])OCCO1

- C-H: [CH2]C1([SiH3])OCCO1 + hydrogen atom ([H]); 4.410
- C-H: CC1([SiH3])O[CH]CO1 + hydrogen atom ([H]); 4.115
- Si-H: CC1([SiH2])OCCO1 + hydrogen atom ([H]); 4.008
- C-C: methyl radical ([CH3]) + [SiH3][C]1OCCO1; 3.428
- C-Si: C[C]1OCCO1 + [SiH3]; 3.178

## CC1OCCO1

- C-H: [CH2]C1OCCO1 + hydrogen atom ([H]); 4.530
- C-H: CC1O[CH]CO1 + hydrogen atom ([H]); 4.124
- C-H: C[C]1OCCO1 + hydrogen atom ([H]); 4.050
- C-C: methyl radical ([CH3]) + [CH]1OCCO1; 3.834